Computed bonds broken and formed (isolated molecules, 298.15 K, bond dissociation enthalpies in kJ/mol, ±2 kJ/mol)

N#Cc1ccc(C2=CC2)cc1 + F → Fc1ccc(C2=CC2)cc1 + C#N; broken C-C in N#Cc1ccc(C2=CC2)cc1 559, F-H in F 570; formed C-F in Fc1ccc(C2=CC2)cc1 530, C-H in C#N 528; ΔH 1129 - 1058 = 71 kJ/mol

O=C(O)C1CCC(=O)C(C2CC2)C1 + N → NC1CC1 + O=C1CCC(C(=O)O)CC1; broken C-C in O=C(O)C1CCC(=O)C(C2CC2)C1 376, N-H in N 449; formed C-N in NC1CC1 400, C-H in O=C1CCC(C(=O)O)CC1 382; ΔH 825 - 782 = 43 kJ/mol